Relaxed molecules: calculated positions (Å); atoms in no particular order

C1: at (0.07, 0.40, 0.08)
H2: at (-0.47, 1.22, -0.40)
H3: at (1.20, -1.00, -0.59)
H4: at (-1.49, -0.71, 0.26)
O5: at (0.67, -0.30, -0.97)
O6: at (-0.79, -0.40, 0.84)
H7: at (0.80, 0.79, 0.78)

Bonds of each atom but hydrogen, with their lengths:
C1: H2 1.09, O5 1.40, O6 1.40, H7 1.08
O5: C1 1.40, H3 0.96
O6: C1 1.40, H4 0.96

SMILES: OCO

Atoms in the order of the SMILES: O6, C1, O5

Si1: at (2.26, -0.20, -0.58)
H2: at (-2.02, 0.21, -3.26)
O3: at (0.67, 1.85, 0.87)
C4: at (-0.66, -0.19, -0.05)
C5: at (0.04, 0.08, 2.66)
H6: at (0.11, 0.80, 3.47)
C7: at (0.59, -1.04, -0.29)
H8: at (0.39, -1.66, -1.16)
O9: at (-1.71, 1.62, 1.52)
C10: at (-1.74, -0.30, -2.32)
H11: at (-1.49, -0.82, 0.29)
H12: at (-0.73, -0.66, 2.88)
H13: at (-1.85, 1.34, -1.02)
H14: at (-0.28, 1.12, -1.74)
H15: at (3.10, -1.24, -1.23)
C16: at (-1.11, 0.58, -1.28)
S17: at (-0.44, 1.02, 1.24)
H18: at (2.15, 0.94, -1.51)
H19: at (2.91, 0.20, 0.67)
H20: at (1.01, -0.39, 2.48)
H21: at (0.72, -1.75, 0.54)
O22: at (-1.95, -1.48, -2.18)

Bonds of each atom but hydrogen, with their lengths:
Si1: C7 1.89, H15 1.49, H18 1.48, H19 1.46
O3: S17 1.43
C4: C7 1.53, H11 1.10, C16 1.52, S17 1.78
C5: H6 1.09, H12 1.09, S17 1.77, H20 1.09
C7: Si1 1.89, C4 1.53, H8 1.09, H21 1.10
O9: S17 1.43
C10: H2 1.11, C16 1.50, O22 1.21
C16: C4 1.52, C10 1.50, H13 1.09, H14 1.09
S17: O3 1.43, C4 1.78, C5 1.77, O9 1.43
O22: C10 1.21

Double bonds: O3=S17, O9=S17, C10=O22

SMILES: CS(=O)(=O)[C@H](C[SiH3])CC=O

Atoms in the order of the SMILES: C5, S17, O3, O9, C4, C7, Si1, C16, C10, O22

C1: at (0.57, 1.04, -0.72)
H2: at (0.37, -2.50, -1.59)
H3: at (-2.19, -0.99, 1.88)
O4: at (1.39, 1.37, 0.10)
H5: at (-0.75, 2.53, 1.00)
O6: at (-0.59, 1.71, -0.90)
C7: at (0.97, -1.77, 0.60)
H8: at (1.51, -2.70, 0.80)
C9: at (-0.45, -1.89, 1.09)
H10: at (-0.71, 0.11, 1.70)
H11: at (-1.71, 3.27, -0.31)
B12: at (0.66, -1.56, -0.91)
C13: at (-0.75, 2.84, -0.04)
C14: at (0.66, -0.15, -1.62)
C15: at (-1.16, -0.86, 1.57)
H16: at (-0.08, -0.09, -2.42)
H17: at (0.05, 3.56, -0.20)
H18: at (-0.93, -2.86, 0.98)
H19: at (1.65, -0.12, -2.09)
H20: at (1.47, -0.93, 1.07)

Bonds of each atom but hydrogen, with their lengths:
C1: O4 1.21, O6 1.35, C14 1.49
O4: C1 1.21
O6: C1 1.35, C13 1.43
C7: H8 1.09, C9 1.51, B12 1.56, H20 1.08
C9: C7 1.51, C15 1.34, H18 1.09
B12: H2 1.20, C7 1.56, C14 1.58
C13: H5 1.09, O6 1.43, H11 1.09, H17 1.09
C14: C1 1.49, B12 1.58, H16 1.09, H19 1.10
C15: H3 1.08, C9 1.34, H10 1.08

Double bonds: C1=O4, C9=C15

SMILES: C=CCBCC(=O)OC

Atoms in the order of the SMILES: C15, C9, C7, B12, C14, C1, O4, O6, C13

C1: at (-0.26, -0.68, -1.35)
H2: at (1.71, -0.12, -0.73)
H3: at (1.18, -1.89, -2.30)
C4: at (-0.60, 0.55, 1.75)
H5: at (-0.58, -2.19, -2.78)
N6: at (0.83, 0.78, 2.01)
C7: at (0.13, -1.64, -2.18)
H8: at (0.60, -1.21, 1.28)
H9: at (-1.32, -0.44, -1.26)
C10: at (-1.36, 1.58, 1.08)
H11: at (1.12, 1.65, 1.57)
H12: at (-1.13, 0.06, 2.55)
H13: at (0.52, 1.18, -0.66)
C14: at (0.67, 0.11, -0.48)
N15: at (-1.95, 2.41, 0.53)
C16: at (0.44, -0.18, 0.98)

Bonds of each atom but hydrogen, with their lengths:
C1: C7 1.33, H9 1.09, C14 1.50
C4: N6 1.47, C10 1.44, H12 1.08, C16 1.49
N6: C4 1.47, H11 1.02, C16 1.46
C7: C1 1.33, H3 1.09, H5 1.08
C10: C4 1.44, N15 1.16
C14: C1 1.50, H2 1.09, H13 1.10, C16 1.51
N15: C10 1.16
C16: C4 1.49, N6 1.46, H8 1.08, C14 1.51

Double bond: C1=C7
Triple bond: C10#N15

SMILES: C=CC[C@H]1N[C@H]1C#N

Atoms in the order of the SMILES: C7, C1, C14, C16, N6, C4, C10, N15

H1: at (1.32, -1.76, -1.17)
O2: at (0.31, 0.75, -0.71)
C3: at (1.33, 0.51, 1.45)
O4: at (-0.08, 0.47, -3.11)
H5: at (2.14, 1.16, 1.13)
O6: at (-2.36, 0.53, 0.65)
N7: at (1.93, -1.95, 0.80)
H8: at (-0.96, 0.71, -3.43)
C9: at (-1.16, 0.11, 1.22)
H10: at (1.19, 0.63, 2.52)
O11: at (-1.48, -0.91, -1.47)
C12: at (0.04, 0.88, 0.70)
H13: at (-1.00, -0.97, 1.08)
C14: at (1.70, -0.87, 1.14)
H15: at (-1.21, 0.31, 2.29)
H16: at (-2.42, 0.06, -0.20)
O17: at (1.03, -1.30, -1.97)
H18: at (-0.15, 1.95, 0.85)
P19: at (-0.17, -0.32, -1.76)

Bonds of each atom but hydrogen, with their lengths:
O2: C12 1.44, P19 1.57
C3: H5 1.09, H10 1.09, C12 1.54, C14 1.46
O4: H8 0.97, P19 1.57
O6: C9 1.39, H16 0.97
N7: C14 1.16
C9: O6 1.39, C12 1.52, H13 1.10, H15 1.09
O11: P19 1.47
C12: O2 1.44, C3 1.54, C9 1.52, H18 1.10
C14: C3 1.46, N7 1.16
O17: H1 0.97, P19 1.56
P19: O2 1.57, O4 1.57, O11 1.47, O17 1.56

Double bond: O11=P19
Triple bond: N7#C14

SMILES: N#CC[C@H](CO)OP(=O)(O)O

Atoms in the order of the SMILES: N7, C14, C3, C12, C9, O6, O2, P19, O11, O4, O17

H1: at (-0.21, -0.14, 0.79)
H2: at (3.52, 0.85, 2.62)
C3: at (2.00, -1.35, 2.05)
C4: at (-0.79, 0.78, 0.79)
C5: at (1.50, -2.54, 1.55)
H6: at (-0.56, -0.49, -1.58)
C7: at (-3.46, 0.98, -2.57)
C8: at (2.41, -0.57, -0.18)
C9: at (-2.31, 0.19, -2.63)
H10: at (2.02, -1.18, 3.12)
C11: at (-2.88, 1.63, -0.32)
C12: at (1.91, -1.77, -0.69)
C13: at (2.45, -0.35, 1.19)
H14: at (-2.09, -0.38, -3.52)
C15: at (1.45, -2.75, 0.17)
H16: at (-4.13, 1.03, -3.41)
C17: at (-1.45, 0.12, -1.54)
S18: at (0.36, 2.19, 0.63)
S19: at (1.53, 2.03, 2.29)
H20: at (3.48, 1.52, 0.98)
H21: at (1.15, -3.31, 2.22)
H22: at (1.88, -1.93, -1.76)
H23: at (-3.09, 2.20, 0.57)
H24: at (-4.62, 2.32, -1.36)
H25: at (-1.31, 0.88, 1.74)
C26: at (2.91, 0.97, 1.72)
C27: at (-1.73, 0.84, -0.37)
H28: at (2.75, 0.20, -0.86)
C29: at (-3.74, 1.70, -1.41)
H30: at (1.06, -3.68, -0.22)

Bonds of each atom but hydrogen, with their lengths:
C3: C5 1.38, H10 1.08, C13 1.39
C4: H1 1.09, S18 1.83, H25 1.09, C27 1.49
C5: C3 1.38, C15 1.40, H21 1.08
C7: C9 1.40, H16 1.08, C29 1.39
C8: C12 1.40, C13 1.39, H28 1.08
C9: C7 1.40, H14 1.08, C17 1.39
C11: H23 1.08, C27 1.40, C29 1.39
C12: C8 1.40, C15 1.38, H22 1.08
C13: C3 1.39, C8 1.39, C26 1.49
C15: C5 1.40, C12 1.38, H30 1.08
C17: H6 1.08, C9 1.39, C27 1.40
S18: C4 1.83, S19 2.04
S19: S18 2.04, C26 1.83
C26: H2 1.09, C13 1.49, S19 1.83, H20 1.08
C27: C4 1.49, C11 1.40, C17 1.40
C29: C7 1.39, C11 1.39, H24 1.08

Aromatic bonds: C3:C5, C3:C13, C5:C15, C7:C9, C7:C29, C8:C12, C8:C13, C9:C17, C11:C27, C11:C29, C12:C15, C17:C27

SMILES: c1ccc(CSSCc2ccccc2)cc1

Atoms in the order of the SMILES: C7, C9, C17, C27, C4, S18, S19, C26, C13, C8, C12, C15, C5, C3, C11, C29